# Bonds broken and formed (computed, isolated molecules, 298.15 K, bond dissociation enthalpies in kcal/mol, ±0.5 kcal/mol)

CC(=O)C(=O)C(C)(C)C + F (hydrogen fluoride) → CC(=O)F + CC(C)(C)C=O; broken C-C in CC(=O)C(=O)C(C)(C)C 71.1, F-H in F (hydrogen fluoride) 136.3; formed C-F in CC(=O)F 121.7, C-H in CC(C)(C)C=O 89.1; ΔH 207.4 - 210.8 = -3.4 kcal/mol